# Isomers (computed, isolated molecules, 298.15 K)

## C12H10N4O5S (±0.04 eV)

isomer: relative enthalpy (eV)
CC(=O)Nc1cccc(S(=O)(=O)c2nncc(C(=O)O)n2)c1: 0.000
COc1c(C(=O)O)ccc(/C=N/O)c1/N=C\Oc1ncsn1: 1.183

## C7H10OS (±0.008 eV)

C=C[C@@H]1CC[C@H](S)C1=O: 0.000
C=C[C@@H]1CC[C@@H](S)C1=O: 0.002

## C6H6O2 (±0.016 eV)

C#C[C@@H]1CCOC1=O: 0.000
C#C/C=C/C(=O)CO: 0.823